## Isomers (computed, isolated molecules, 298.15 K)

### C5H10NO2P (±0.19 kcal/mol)

| isomer | ΔH relative to the lowest isomer listed (kcal/mol) |
| --- | --- |
| CP(C)/C=C/C[N+](=O)[O-] | 0.0 |
| CP(C)/C=C\C[N+](=O)[O-] | 0.3 |

### C4H3ClF3NO2 (±0.2 kcal/mol)

| isomer | ΔH relative to the lowest isomer listed (kcal/mol) |
| --- | --- |
| O=C1N[C@@H](Cl)[C@@H]1OC(F)(F)F | 0.0 |
| O=C1N[C@@H](Cl)[C@H]1OC(F)(F)F | 1.0 |

### C4H8N2OSi (±0.4 kcal/mol)

| isomer | ΔH relative to the lowest isomer listed (kcal/mol) |
| --- | --- |
| N#C[C@@H](C[SiH3])C(N)=O | 0.0 |
| NC(=O)/C=C/C=N/[SiH3] | 6.7 |
| CC#CNC(=O)N[SiH3] | 15.1 |
| C#CCNC(=O)N[SiH3] | 18.7 |
| NCc1cc([SiH3])no1 | 43.4 |
| N#CC[C@@H](C[SiH3])N=O | 66.3 |

### C9H10BrNO2 (±0.6 kcal/mol)

| isomer | ΔH relative to the lowest isomer listed (kcal/mol) |
| --- | --- |
| CCc1ccc(Br)c(N)c1C(=O)O | 0.0 |
| COc1cc(Br)ccc1NC(C)=O | 18.2 |
| CNc1cccc(C(=O)OCBr)c1 | 19.0 |
| CN(C)c1cccc(C(=O)O)c1Br | 23.5 |

### C3H8FNO2 (±0.17 kcal/mol)

| isomer | ΔH relative to the lowest isomer listed (kcal/mol) |
| --- | --- |
| N[C@@H](O)[C@H](O)CF | 0.0 |
| N[C@@H](O)[C@@H](O)CF | 0.0 |

### C13H10FNO (±0.7 kcal/mol)

| isomer | ΔH relative to the lowest isomer listed (kcal/mol) |
| --- | --- |
| NC(=O)c1ccc(-c2ccc(F)cc2)cc1 | 0.0 |
| O=C(Cc1ccncc1)c1ccc(F)cc1 | 21.8 |
| N#C[C@@H](Cc1ccco1)c1ccc(F)cc1 | 37.5 |
| N#C[C@@H](Cc1ccc(F)cc1)c1ccco1 | 38.3 |
| C=C/C=C(\CC#N)C(=O)c1ccc(F)cc1 | 47.6 |
| C=C/C=C(/C(=O)CF)c1ccc(C#N)cc1 | 51.5 |

### C18H33Cl2NOS (±0.3 kcal/mol)

| isomer | ΔH relative to the lowest isomer listed (kcal/mol) |
| --- | --- |
| CC(C)[C@@]1(C(C)(C)C)CC[C@@H]2[C@](CO)(CCC[C@@]2(Cl)[C@@H](N)Cl)S1 | 0.0 |
| CC(C)[C@@]1(C(C)(C)C)CC[C@@H]2[C@@](CO)(CCC[C@]2(Cl)[C@@H](N)Cl)S1 | 2.1 |
| CC(C)[C@@]1(C(C)(C)C)CC[C@H]2[C@@](CO)(CCC[C@@]2(Cl)[C@@H](N)Cl)S1 | 3.0 |
| CC(C)[C@@]1(C(C)(C)C)CC[C@@H]2[C@@](CO)(CCC[C@@]2(Cl)[C@@H](N)Cl)S1 | 3.3 |

### C7H16N2O3S (±0.2 kcal/mol)

| isomer | ΔH relative to the lowest isomer listed (kcal/mol) |
| --- | --- |
| CC(C)[C@@]1(O)CCN[C@@H]1S(N)(=O)=O | 0.0 |
| CC(C)[C@@]1(O)CCN[C@H]1S(N)(=O)=O | 1.1 |